Computed isomers (gas phase, 298.15 K):

C15H24N4O2S (±0.9 kcal/mol)

isomer	enthalpy above the lowest of these (kcal/mol)
O=S(=O)(c1ncn[nH]1)[C@@H]1CCC[C@H]2NCC[C@@]23CCCC[C@@H]13	22.3
CC(C)(C)[C@@H](Cc1ccnc(N)n1)C1([N+](=O)[O-])CCSCC1	47.0
CCN1CC[C@@H]2[C@H](NS(=O)(=O)c3ccncn3)CCCC[C@@H]21	16.8
CC(C)N(CN)[C@@H]1CCS[C@@H](NC(=O)Nc2ccccc2)O1	0.0

C18H21NO2 (±0.3 kcal/mol)

isomer	enthalpy above the lowest of these (kcal/mol)
O=[N+]([O-])[C@@H]1CCCCC[C@@H]1Cc1ccc2ccccc2c1	1.1
O=[N+]([O-])[C@@H]1CCCCC[C@H]1Cc1ccc2ccccc2c1	0.0

C14H19NO2 (±0.7 kcal/mol)

isomer	enthalpy above the lowest of these (kcal/mol)
CC(C)(C)C(=O)/C=C/[C@@H](O)c1ccc(N)cc1	0.0
C=C[C@@H](OC/C=C/N(C)C)Oc1ccccc1	43.2
C=C[C@@H](OC/C=C/CN)c1ccc(OC)cc1	44.1